Computed conformers (isolated molecules, atoms numbered as in the SMILES, hydrogens last, ±0.4 kJ/mol)

**CCO[C@@H]1SCC[C@@H]2CCCN[C@@H]21**

conformer: shape, ΔE (kJ/mol)
1: C1-C2-O3-C4 -180°; C2-O3-C4-S5 -73°; O3 on C4 equatorial; C9 on C8 equatorial; N12 on C13 axial; C7 on C8 axial; C4 on C13 equatorial, 0.0
2: C1-C2-O3-C4 -85°; C2-O3-C4-S5 -78°; O3 on C4 equatorial; C9 on C8 equatorial; N12 on C13 axial; C7 on C8 axial; C4 on C13 equatorial, 4.6
3: C1-C2-O3-C4 71°; C2-O3-C4-S5 -101°; O3 on C4 equatorial; C9 on C8 equatorial; N12 on C13 axial; C7 on C8 axial; C4 on C13 equatorial, 8.5
4: C1-C2-O3-C4 -178°; C2-O3-C4-S5 -143°; O3 on C4 equatorial; C9 on C8 equatorial; N12 on C13 axial; C7 on C8 axial; C4 on C13 equatorial, 9.2
5: C1-C2-O3-C4 -180°; C2-O3-C4-S5 -67°, 10.1

**CCO[C@@H]1SCC[C@H]2CCCN[C@@H]21**

1: C1-C2-O3-C4 177°; C2-O3-C4-S5 -73°; O3 on C4 axial; C9 on C8 equatorial; N12 on C13 equatorial; C7 on C8 equatorial; C4 on C13 equatorial, 0.0
2: C1-C2-O3-C4 72°; C2-O3-C4-S5 -97°; O3 on C4 axial; C9 on C8 equatorial; N12 on C13 equatorial; C7 on C8 equatorial; C4 on C13 equatorial, 10.8
3: C1-C2-O3-C4 178°; C2-O3-C4-S5 -73°; hydrogen bond N12-H···O3 2.20 Å, 28.9
4: C1-C2-O3-C4 -179°; C2-O3-C4-S5 -73°, 31.0
5: C1-C2-O3-C4 -83°; C2-O3-C4-S5 -75°; hydrogen bond N12-H···O3 2.20 Å, 33.1

**CCO[C@@H]1SCC[C@H]2CCCN[C@H]21**

1: C1-C2-O3-C4 -178°; C2-O3-C4-S5 -74°, 0.0
2: C1-C2-O3-C4 -85°; C2-O3-C4-S5 -81°, 3.4
3: C1-C2-O3-C4 176°; C2-O3-C4-S5 -81°, 7.0

**CCO[C@@H]1SCN[C@@H]1C#N**

1: C1-C2-O3-C4 179°; C2-O3-C4-S5 -72°, 0.0
2: C1-C2-O3-C4 -73°; C2-O3-C4-S5 -70°, 4.7
3: C1-C2-O3-C4 72°; C2-O3-C4-S5 -97°, 9.6
4: C1-C2-O3-C4 -171°; C2-O3-C4-S5 61°, 12.8

**CCO[C@@H]1SCN[C@H]1C#N**

1: C1-C2-O3-C4 -177°; C2-O3-C4-S5 -72°, 0.0
2: C1-C2-O3-C4 -76°; C2-O3-C4-S5 -73°, 5.2
3: C1-C2-O3-C4 70°; C2-O3-C4-S5 -91°, 7.9
4: C1-C2-O3-C4 180°; C2-O3-C4-S5 -69°, 9.7
5: C1-C2-O3-C4 176°; C2-O3-C4-S5 -164°, 11.9

**CCO[C@@H]1SCS[C@@H](O)[C@@H]1CC(=O)[C@@H]1CNCO[C@H]1N(C)C**

1: C1-C2-O3-C4 -176°; C2-O3-C4-S5 -69°; S7-C8-O9-H32 77°; C8-C10-C11-C12 72°; C10-C11-C12-O13 32°; O3 on C4 axial; O9 on C8 equatorial; C11 on C10 equatorial; C12 on C14 equatorial; N20 on C19 equatorial; hydrogen bond O9-H···O13 2.28 Å, 0.0
2: C1-C2-O3-C4 -180°; C2-O3-C4-S5 -71°; S7-C8-O9-H32 -142°; C8-C10-C11-C12 -37°; C10-C11-C12-O13 -30°; O3 on C4 axial; O9 on C8 equatorial; C11 on C10 equatorial; C12 on C14 equatorial; N20 on C19 equatorial; hydrogen bond O9-H···N20 1.89 Å, 24.9